Computed geometry and vibrations (gas phase, Å, at the energy minimum)

N[C@@H](CBr)c1ccccc1, C8H10BrN

20
N[C@@H](CBr)c1ccccc1
N 0.682 -2.287 0.158
C -1.617 -1.589 -0.167
C 0.173 0.081 -0.155
H -0.092 -1.416 -1.639
C 0.815 1.710 1.509
H -0.215 0.868 -2.112
H 0.921 3.750 0.846
C 0.709 2.727 0.567
H -2.280 -0.871 -0.638
H 1.108 1.941 2.523
H -1.741 -1.579 0.911
C 0.069 1.105 -1.094
H 0.433 -3.232 -0.106
H 1.649 -2.144 -0.102
C 0.548 0.393 1.152
C -0.168 -1.339 -0.548
C 0.335 2.423 -0.737
H 0.256 3.207 -1.477
H 0.638 -0.404 1.876
Br -2.222 -3.345 -0.768

Harmonic vibrations (cm^-1): 38, 80, 92, 189, 236, 255, 296, 374, 412, 494, 518, 589, 627, 675, 715, 776, 815, 841, 866, 922, 939, 994, 1003, 1010, 1018, 1048, 1096, 1112, 1164, 1176, 1194, 1217, 1245, 1262, 1331, 1351, 1386, 1396, 1467, 1489, 1530, 1633, 1650, 1657, 2989, 3102, 3169, 3178, 3183, 3193, 3203, 3210, 3500, 3587
Zero-point energy: 434 kJ/mol
Entropy at 298.15 K (vibrations below 60 cm^-1 counted as 60): 413.4 J/(mol K)
Rotational constants (GHz): 2.830, 0.375, 0.357

N[C@@H](CC(=O)O)C(F)(F)F, C4H6F3NO2

16
N[C@@H](CC(=O)O)C(F)(F)F
O 1.225 -2.500 -1.147
H 2.136 -2.708 -1.390
F -2.262 0.323 1.207
O 2.208 -0.534 -0.723
H 0.514 1.827 1.620
H -0.479 -1.419 0.505
F -2.321 1.062 -0.814
H 1.528 0.646 1.149
H -0.835 -0.972 -1.157
C -0.188 0.674 0.097
N 0.556 0.859 1.330
C -1.625 1.098 0.330
H 0.166 1.293 -0.734
C -0.159 -0.786 -0.323
C 1.218 -1.220 -0.740
F -1.682 2.355 0.790

Harmonic vibrations (cm^-1): 48, 79, 88, 146, 227, 262, 313, 331, 351, 437, 493, 527, 574, 595, 623, 667, 698, 843, 888, 905, 962, 1056, 1143, 1158, 1186, 1209, 1227, 1272, 1309, 1326, 1390, 1414, 1461, 1476, 1668, 1812, 3016, 3072, 3123, 3516, 3597, 3771
Zero-point energy: 301 kJ/mol
Entropy at 298.15 K (vibrations below 60 cm^-1 counted as 60): 411.1 J/(mol K)
Rotational constants (GHz): 2.609, 0.741, 0.669

N[C@@H](CC(=O)O)C1CC1, C6H11NO2

20
N[C@@H](CC(=O)O)C1CC1
H 0.464 -1.837 -1.675
C 0.612 -0.195 -0.285
H -0.088 -2.072 0.951
C -0.618 2.076 -0.225
H 2.110 -1.507 0.259
C -1.298 -1.908 -0.497
O -2.368 -2.111 -1.003
O -0.988 -2.393 0.712
H 1.396 2.250 0.688
H -1.606 2.474 -0.055
H 0.027 2.480 1.867
C -0.202 -1.115 -1.195
C -0.257 0.788 0.448
N 1.342 -1.016 0.698
H -0.221 2.250 -1.215
C 0.355 2.077 0.922
H -1.011 0.344 1.086
H -0.679 -0.537 -1.982
H 1.730 -0.424 1.420
H 1.300 0.378 -0.918

Harmonic vibrations (cm^-1): 64, 89, 106, 196, 270, 293, 326, 379, 405, 487, 557, 585, 738, 767, 818, 843, 870, 919, 936, 943, 964, 979, 1016, 1053, 1081, 1090, 1127, 1146, 1201, 1211, 1230, 1279, 1284, 1333, 1348, 1387, 1460, 1469, 1475, 1493, 1522, 1646, 1830, 2997, 3042, 3131, 3141, 3149, 3165, 3231, 3245, 3337, 3499, 3587
Zero-point energy: 453 kJ/mol
Entropy at 298.15 K (vibrations below 60 cm^-1 counted as 60): 391.4 J/(mol K)
Rotational constants (GHz): 2.635, 1.106, 0.939

N[C@@H](CC(=O)O)[C@H]1CO1, C5H9NO3

18
N[C@@H](CC(=O)O)[C@H]1CO1
C 0.721 0.610 0.133
H -0.652 1.694 1.168
H -2.083 0.243 -0.242
H 1.560 1.309 0.051
O -0.757 -1.728 1.073
O 0.384 -2.944 -0.393
C -0.127 0.802 -1.101
H 0.422 0.703 -2.031
H 1.919 -0.989 -0.700
H 0.525 1.079 2.118
H -2.034 0.314 -2.076
C -1.568 0.569 -1.134
C 0.269 -1.928 0.237
C 1.298 -0.807 0.175
H -0.703 -0.801 1.406
N -0.079 0.874 1.333
O -1.033 1.904 -1.072
H 1.939 -0.904 1.054

Harmonic vibrations (cm^-1): 63, 99, 120, 243, 281, 282, 340, 405, 411, 537, 585, 605, 748, 781, 858, 876, 924, 938, 957, 985, 1013, 1050, 1098, 1131, 1170, 1179, 1207, 1233, 1279, 1300, 1329, 1392, 1420, 1458, 1475, 1496, 1540, 1646, 1831, 3009, 3051, 3126, 3134, 3141, 3234, 3320, 3492, 3581
Zero-point energy: 391 kJ/mol
Entropy at 298.15 K (vibrations below 60 cm^-1 counted as 60): 383.5 J/(mol K)
Rotational constants (GHz): 2.726, 1.181, 1.092

N[C@@H](CC(=O)O)C[C@@H]1CO1, C6H11NO3

21
N[C@@H](CC(=O)O)C[C@@H]1CO1
C -0.925 0.230 -0.261
C 1.388 1.143 -1.963
H 1.514 -0.710 -1.597
H -0.983 -0.541 2.509
C 1.324 1.331 -0.454
O -1.494 -1.904 0.958
C 0.496 0.280 0.288
H -2.727 -1.101 2.493
H -1.320 1.248 -0.301
H -0.894 -0.133 -1.291
C -1.823 -0.904 1.933
C -1.915 -0.608 0.505
H 2.350 1.305 -0.079
H 0.933 2.329 -0.271
H 0.520 -1.764 0.445
H -2.909 -0.622 0.071
H 1.993 -1.079 0.667
O 1.311 2.064 -2.732
N 1.142 -1.032 0.122
O 1.561 -0.115 -2.384
H 0.459 0.583 1.340

Harmonic vibrations (cm^-1): 43, 71, 104, 157, 202, 261, 322, 350, 372, 430, 447, 524, 573, 603, 742, 776, 839, 852, 896, 910, 934, 968, 992, 1014, 1029, 1076, 1104, 1127, 1164, 1178, 1207, 1240, 1276, 1285, 1318, 1339, 1368, 1397, 1441, 1456, 1474, 1477, 1500, 1540, 1658, 1828, 3006, 3038, 3044, 3083, 3122, 3127, 3136, 3214, 3290, 3486, 3574
Zero-point energy: 466 kJ/mol
Entropy at 298.15 K (vibrations below 60 cm^-1 counted as 60): 409.7 J/(mol K)
Rotational constants (GHz): 3.036, 0.701, 0.672

N[C@@H](CC(=O)O)Cc1ccc(Cl)cc1, C10H12ClNO2

26
N[C@@H](CC(=O)O)Cc1ccc(Cl)cc1
H 0.025 -1.187 -3.150
C -0.267 0.463 3.180
C 2.067 -0.886 -2.685
C 0.636 -0.373 -2.767
H 1.381 -0.106 1.937
H 0.348 0.773 4.011
N 0.834 1.336 -1.037
C -1.875 -0.342 1.061
H 0.620 0.427 -3.512
O 2.430 -1.880 -3.253
H 0.611 2.127 -1.628
H -0.382 -1.801 -0.708
H 1.176 -1.181 -0.179
C -0.487 -0.434 0.936
O 2.910 -0.144 -1.956
Cl -2.371 1.171 4.716
C 0.303 -0.030 2.010
H -2.508 -0.662 0.243
C 0.133 -0.908 -0.349
H 2.392 0.576 -1.526
C -1.648 0.550 3.272
C -2.462 0.146 2.220
H 0.596 1.598 -0.088
H -0.989 0.400 -1.614
H -3.536 0.213 2.315
C 0.065 0.152 -1.450

Harmonic vibrations (cm^-1): 34, 47, 49, 75, 114, 161, 244, 255, 306, 319, 345, 376, 405, 417, 423, 454, 526, 546, 586, 643, 674, 726, 751, 816, 844, 846, 855, 881, 904, 945, 960, 967, 984, 1010, 1036, 1038, 1105, 1118, 1121, 1159, 1197, 1227, 1236, 1273, 1280, 1309, 1322, 1344, 1358, 1396, 1421, 1441, 1471, 1487, 1492, 1532, 1620, 1647, 1654, 1830, 3006, 3044, 3048, 3099, 3128, 3173, 3178, 3212, 3213, 3337, 3492, 3574
Zero-point energy: 551 kJ/mol
Entropy at 298.15 K (vibrations below 60 cm^-1 counted as 60): 479.8 J/(mol K)
Rotational constants (GHz): 2.032, 0.222, 0.216